Bonds broken and formed (computed, isolated molecules, 298.15 K, bond dissociation enthalpies in kJ/mol, machine-learned potential, ±2 kJ/mol):

CCP(C)c1nn[nH]n1 + water (O) -> Oc1nn[nH]n1 + CCPC: ΔH 50.8 kJ/mol
  broken: C-P in CCP(C)c1nn[nH]n1 400.0, O-H in water (O) 496.4
  formed: C-O in Oc1nn[nH]n1 510.0, P-H in CCPC 335.6